Computed heats of reaction (isolated molecules, 298.15 K, machine-learned potential, ±0.8 kcal/mol):

reaction,type,ΔH (kcal/mol),Gibbs energy of reaction (kcal/mol)
CC(C)(C)c1cc(C2CCC2)[nH]n1 + O[N+](=O)[O-] → CC(C)(C)c1n[nH]c(C2CCC2)c1[N+](=O)[O-] + O,nitration of the aromatic ring with nitric acid,-28.4,-25.9
N#CCCCCON=O + C → C#N + CCCCCON=O,exchange of groups with methane,10.2,9.5
CSc1cccc(S(=O)(=O)NCC(C)C)c1 + OO → CC(C)CNS(=O)(=O)c1cccc(S(C)=O)c1 + O,oxidation of the sulfur atom with hydrogen peroxide,-50.0,-48.5
C=CCC1C=CNC=C1 + BrBr → BrCC(Br)CC1C=CNC=C1,addition of bromine to the C=C bond,-30.4,-18.5
CC(=O)Nc1cc(P(C)C)no1 + ClCl → CP(C)c1cc(NC(=O)CCl)on1 + Cl,chlorination of a saturated carbon,-26.0,-24.7
C#CC1CCC(C#N)CC1 + C → C#CC1CCC(C)CC1 + C#N,exchange of groups with methane,9.1,8.9
NC(=O)C1C=CC=CC=C1 + O → N + O=C(O)C1C=CC=CC=C1,hydrolysis of the C(=O)-N bond,1.2,1.8
CN(C)c1cnc(C=O)cn1 + CN → CN=Cc1cnc(N(C)C)cn1 + O,imine formation with methylamine,-5.2,-3.6
CS(=O)(=O)c1cccc2cc(Br)[nH]c12 + Cl → CS(=O)(=O)c1cccc2cc(Cl)[nH]c12 + Br,exchange of bromine for chlorine,1.0,1.0
CC(C)c1cccc(C(=O)NCBr)c1 + ClCl → CC(C)c1cccc(C(=O)NCBr)c1Cl + Cl,chlorination of the aromatic ring,-25.6,-24.6
CC(=O)Nc1nccc(C(C)(C)C)n1 + C → CC + CC(C)(C)c1ccnc(NC=O)n1,exchange of groups with methane,7.1,6.1
CCOB(O)n1nnc(N=CC2CC2[N+](=O)[O-])n1 + 3 [H][H] → CCOB(O)n1nnc(N=CC2CC2N)n1 + 2 O,reduction of the nitro group with hydrogen,-106.2,-103.4